Bond dissociation enthalpies (computed, isolated molecules, 298.15 K, some bonds left out, from a machine-learned potential, ±0.6 kcal/mol)

OB(O)c1cc(-c2cccs2)[nH]n1

bond: radicals formed; bond dissociation enthalpy (kcal/mol)
N-H: OB(O)C1=N[N]C(c2cccs2)=C1 + [H] (hydrogen atom); 96.9
C-H: OB(O)c1cc(-c2[c]ccs2)[nH]n1 + [H] (hydrogen atom); 115.1
C-H: OB(O)c1cc(-c2c[c]cs2)[nH]n1 + [H] (hydrogen atom); 115.7
O-H: [O]B(O)c1cc(-c2cccs2)[nH]n1 + [H] (hydrogen atom); 117.4
C-H: OB(O)c1cc(-c2cc[c]s2)[nH]n1 + [H] (hydrogen atom); 117.9
C-H: OB(O)c1[c]c(-c2cccs2)[nH]n1 + [H] (hydrogen atom); 121.1
C-B: O[B]O + [c]1cc(-c2cccs2)[nH]n1; 126.3
C-C: OB(O)c1c[c][nH]n1 + [c]1cccs1; 130.3
B-O: [OH] (hydroxyl radical) + O[B]c1cc(-c2cccs2)[nH]n1; 152.2

COC(=O)CC=Cc1cccc(C(C)(C)C)c1

C-C: CO[C]=O + [CH2]C=Cc1cccc(C(C)(C)C)c1; 74.1
C-H: COC(=O)[CH]C=Cc1cccc(C(C)(C)C)c1 + [H] (hydrogen atom); 76.6
C-C: COC(=O)CC=Cc1cccc([C](C)C)c1 + [CH3] (methyl radical); 77.0
C-O: [CH3] (methyl radical) + CC(C)(C)c1cccc(C=CCC([O])=O)c1; 87.6
C-C: [CH2]C(=O)OC + [CH]=Cc1cccc(C(C)(C)C)c1; 97.9
C-C: COC(=O)CC=Cc1c[c]ccc1 + C[C](C)C (tert-butyl radical); 98.4
C-H: [CH2]OC(=O)CC=Cc1cccc(C(C)(C)C)c1 + [H] (hydrogen atom); 99.5
C-O: C[O] (methoxy radical) + CC(C)(C)c1cccc(C=CC[C]=O)c1; 100.0
C-H: [CH2]C(C)(C)c1cccc(C=CCC(=O)OC)c1 + [H] (hydrogen atom); 102.4
C-H: COC(=O)CC=[C]c1cccc(C(C)(C)C)c1 + [H] (hydrogen atom); 104.8
C-H: COC(=O)C[C]=Cc1cccc(C(C)(C)C)c1 + [H] (hydrogen atom); 109.8
C-H: COC(=O)CC=Cc1[c]c(C(C)(C)C)ccc1 + [H] (hydrogen atom); 110.8
C-H: COC(=O)CC=Cc1cc[c]c(C(C)(C)C)c1 + [H] (hydrogen atom); 111.6
C-H: COC(=O)CC=Cc1c[c]cc(C(C)(C)C)c1 + [H] (hydrogen atom); 112.4
C-H: COC(=O)CC=Cc1[c]ccc(C(C)(C)C)c1 + [H] (hydrogen atom); 113.2
C-C: [CH]=CCC(=O)OC + CC(C)(C)c1c[c]ccc1; 116.7

C1=CC(c2ccccc2)C=CO1

C-C: [CH]1C=COC=C1 + [c]1ccccc1 (phenyl radical); 77.3
C-H: [c]1cccc(C2C=COC=C2)c1 + [H] (hydrogen atom); 112.3
C-H: [c]1ccc(C2C=COC=C2)cc1 + [H] (hydrogen atom); 112.8
C-H: [c]1ccccc1C1C=COC=C1 + [H] (hydrogen atom); 113.3
C-H: [C]1=CC(c2ccccc2)C=CO1 + [H] (hydrogen atom); 113.5
C-H: [C]1=COC=CC1c1ccccc1 + [H] (hydrogen atom); 113.6

CC(=O)NCC(C=O)C(=O)NCC(F)(F)F

C-C: [CH2]NC(C)=O + O=C[CH]C(=O)NCC(F)(F)F; 76.4
C-C: CC(=O)NC[CH]C(=O)NCC(F)(F)F + [CH]=O (formyl radical); 80.1
C-C: CC(=O)NC[CH]C=O + O=[C]NCC(F)(F)F; 83.2
C-H: CC(=O)NC[C](C=O)C(=O)NCC(F)(F)F + [H] (hydrogen atom); 87.4
C-C: [CH3] (methyl radical) + O=[C]NCC(C=O)C(=O)NCC(F)(F)F; 89.6
C-H: CC(=O)NCC([C]=O)C(=O)NCC(F)(F)F + [H] (hydrogen atom); 91.3
C-C: [CH2]NC(=O)C(C=O)CNC(C)=O + F[C](F)F; 92.2
C-H: CC(=O)NCC(C=O)C(=O)N[CH]C(F)(F)F + [H] (hydrogen atom); 94.7
C-H: CC(=O)N[CH]C(C=O)C(=O)NCC(F)(F)F + [H] (hydrogen atom); 95.8
C-N: CC(=O)NCC(C=O)C([NH])=O + [CH2]C(F)(F)F; 97.7
C-H: [CH2]C(=O)NCC(C=O)C(=O)NCC(F)(F)F + [H] (hydrogen atom); 98.5
C-N: C[C]=O (acetyl radical) + [NH]CC(C=O)C(=O)NCC(F)(F)F; 99.0
C-N: CC([NH])=O + [CH2]C(C=O)C(=O)NCC(F)(F)F; 99.9
C-N: CC(=O)NCC([C]=O)C=O + [NH]CC(F)(F)F; 101.0
N-H: CC(=O)NCC(C=O)C(=O)[N]CC(F)(F)F + [H] (hydrogen atom); 108.2
N-H: CC(=O)[N]CC(C=O)C(=O)NCC(F)(F)F + [H] (hydrogen atom); 110.3
C-F: CC(=O)NCC(C=O)C(=O)NC[C](F)F + [F] (fluorine atom); 128.0